Geometry and vibrations of Cc1ccc2nccnc2c1N(C)c1ccn[nH]1, C13H13N5, calculated (gas phase, Å, at the energy minimum):

Frequencies (harmonic, cm-1): 23, 56, 68, 96, 120, 137, 151, 183, 213, 240, 271, 281, 341, 350, 371, 440, 443, 456, 496, 518, 553, 558, 606, 638, 666, 689, 707, 735, 740, 772, 806, 858, 888, 888, 912, 928, 947, 987, 990, 1010, 1035, 1054, 1057, 1066, 1082, 1106, 1150, 1156, 1171, 1205, 1213, 1262, 1273, 1308, 1328, 1344, 1376, 1387, 1410, 1426, 1438, 1448, 1463, 1483, 1488, 1491, 1509, 1521, 1535, 1542, 1606, 1611, 1635, 1650, 3028, 3040, 3094, 3108, 3138, 3150, 3166, 3181, 3182, 3212, 3248, 3280, 3680
Zero-point energy: 6.724 eV
Entropy at 298.15 K (vibrations below 60 cm^-1 counted as 60): 513.6 J/(mol K)
Rotational constants (GHz): 0.759, 0.331, 0.278

31
Cc1ccc2nccnc2c1N(C)c1ccn[nH]1
H 2.2198 0.6755 2.2154
C -1.4074 -2.5528 -1.2303
H -2.0085 -3.3282 -1.6823
N -3.1712 -2.1928 0.3435
H 2.2806 2.9826 1.2855
N 0.8626 3.2000 -1.6978
N 0.5608 1.9502 -1.2549
H 1.9574 4.7217 -0.8082
H -3.2827 0.1225 2.7691
H 1.9802 -0.1190 -2.3638
C 1.7517 2.8238 0.3646
H 0.5482 1.1751 2.5749
H -0.0314 1.3579 -1.8060
H 2.3979 -1.8169 -2.1425
C -0.1678 -2.2218 -1.7050
C -2.8669 -0.4452 1.9460
C 1.1660 0.4552 2.0383
H 0.2388 -2.7501 -2.5573
C 0.1347 -0.5331 -0.0021
C -3.6176 -1.4908 1.3563
C 1.5806 3.7175 -0.7142
C 2.0011 -0.9365 -1.6412
H 2.6788 -0.6397 -0.8436
C -1.1685 -0.8397 0.4949
H -4.6012 -1.7338 1.7379
C 1.0730 1.6845 -0.0306
N 0.9020 0.4782 0.6105
N -1.6651 -0.1184 1.5361
C 0.6322 -1.2198 -1.0962
C -1.9306 -1.8659 -0.1128
H 0.9524 -0.5403 2.4157